## Calculated proton affinities (isolated molecules, 298.15 K, ±0.02 eV)

### CC(=O)ON1CCC(Cl)C1

| ion formed | atom | proton affinity (eV) |
| --- | --- | --- |
| CC(=O)O[NH+]1CCC(Cl)C1 | N | 9.569 |
| CC(=[OH+])ON1CCC(Cl)C1 | O | 9.059 |
| CC(=O)[OH+]N1CCC(Cl)C1 | O | 8.153 |

### CC(=O)ON1CCC(N(C)C)C1

| ion formed | atom | proton affinity (eV) |
| --- | --- | --- |
| CC(=O)ON1CCC([NH+](C)C)C1 | N | 10.156 |
| CC(=O)O[NH+]1CCC(N(C)C)C1 | N | 9.888 |
| CC(=[OH+])ON1CCC(N(C)C)C1 | O | 9.258 |

### CC(=O)ON1CCC(O)C1

| ion formed | atom | proton affinity (eV) |
| --- | --- | --- |
| CC(=O)O[NH+]1CCC(O)C1 | N | 9.752 |
| CC(=[OH+])ON1CCC(O)C1 | O | 9.185 |
| CC(=O)[OH+]N1CCC(O)C1 | O | 8.554 |

### CC(=O)ON1CCC(S)C1

| ion formed | atom | proton affinity (eV) |
| --- | --- | --- |
| CC(=O)O[NH+]1CCC(S)C1 | N | 9.688 |
| CC(=[OH+])ON1CCC(S)C1 | O | 9.111 |
| CC(=O)ON1CCC([SH2+])C1 | S | 8.458 |
| CC(=O)[OH+]N1CCC(S)C1 | O | 8.387 |

### CC(=O)ON1CCC(c2ccccc2)C1

| ion formed | atom | proton affinity (eV) |
| --- | --- | --- |
| CC(=O)O[NH+]1CCC(c2ccccc2)C1 | N | 9.786 |
| CC(=[OH+])ON1CCC(c2ccccc2)C1 | O | 9.224 |
| CC(=O)[OH+]N1CCC(c2ccccc2)C1 | O | 8.321 |

### CC(C)(C)C1CCN(C(N)=O)C1

| ion formed | atom | proton affinity (eV) |
| --- | --- | --- |
| CC(C)(C)C1CCN(C(N)=[OH+])C1 | O | 9.712 |

### CC(C)(C)C1CCN(C2CC2)C1

| ion formed | atom | proton affinity (eV) |
| --- | --- | --- |
| CC(C)(C)C1CC[NH+](C2CC2)C1 | N | 10.110 |

### CC(C)(C)C1CCN(C=O)C1

| ion formed | atom | proton affinity (eV) |
| --- | --- | --- |
| CC(C)(C)C1CCN(C=[OH+])C1 | O | 9.483 |

### CC(C)(C)C1CCN(CO)C1

| ion formed | atom | proton affinity (eV) |
| --- | --- | --- |
| CC(C)(C)C1CC[NH+](CO)C1 | N | 9.969 |

### CC(C)(C)C1CCN(S(C)(=O)=O)C1

| ion formed | atom | proton affinity (eV) |
| --- | --- | --- |
| CC(C)(C)C1CCN(S(C)(=O)=[OH+])C1 | O | 8.730 |

### CC(C)(C)C1CCN(S)C1

| ion formed | atom | proton affinity (eV) |
| --- | --- | --- |
| CC(C)(C)C1CC[NH+](S)C1 | N | 9.491 |
| CC(C)(C)C1CCN([SH2+])C1 | S | 8.463 |

### CC(C)(C)C1CCN([N+](=O)[O-])C1

| ion formed | atom | proton affinity (eV) |
| --- | --- | --- |
| CC(C)(C)C1CC[NH+]([N+](=O)[O-])C1 | N | 8.649 |